Weakest bonds, calculated (isolated molecules, 298.15 K, ±1.9 kJ/mol):

molecule: weakest bond, bond dissociation enthalpy (kJ/mol)
- COCC1CN1[N+](=O)[O-]: N-N, 178
- COOCC1CCC1: O-O, 158
- O=[N+]([O-])OCO: N-O, 166